**Conformers of O=C(O)[C@@H](CS)Cc1ccccc1 (computed, isolated molecules, atoms numbered as in the SMILES, hydrogens last, machine-learned potential, ±0.4 kJ/mol)**

conformer: shape, energy above the lowest (kJ/mol)
- 1: O1-C2-O3-H14 0°; O1-C2-C4-C5 3°; C2-C4-C5-S6 70°; C4-C5-S6-H18 -71°; C2-C4-C7-C8 175°, 0.0
- 2: O1-C2-O3-H14 0°; O1-C2-C4-C5 -23°; C2-C4-C5-S6 -65°; C4-C5-S6-H18 72°; C2-C4-C7-C8 174°, 0.1
- 3: O1-C2-O3-H14 -2°; O1-C2-C4-C5 -47°; C2-C4-C5-S6 -62°; C4-C5-S6-H18 75°; C2-C4-C7-C8 58°, 2.4
- 4: O1-C2-O3-H14 0°; O1-C2-C4-C5 -6°; C2-C4-C5-S6 -173°; C4-C5-S6-H18 67°; C2-C4-C7-C8 -64°, 4.0
- 5: O1-C2-O3-H14 0°; O1-C2-C4-C5 -80°; C2-C4-C5-S6 -172°; C4-C5-S6-H18 70°; C2-C4-C7-C8 68°, 4.3